Electron affinities of radicals (calculated, isolated molecules, 298.15 K, ±0.5 kcal/mol)

radical: anion; electron affinity (kcal/mol)
- CC(C)(C)C1[CH]C(=O)N(F)CC1: CC(C)(C)C1[CH-]C(=O)N(F)CC1; 45.1